Relaxed molecules, computed positions (pm). Atoms in the order of the SMILES, hydrogens last

# CSCC#CBr

Bonds of each atom but hydrogen, with their lengths:
C1: S2 179.8, H7 108.7, H8 108.8, H9 108.8
S2: C1 179.8, C3 181.4
C3: S2 181.4, C4 145.7, H10 108.8, H11 108.9
C4: C3 145.7, C5 120.5
C5: C4 120.5, Br6 179.2
Br6: C5 179.2

Angles: C1–S2–C3 99°, S2–C3–C4 113°, C3–C4–C5 178°, C4–C5–Br6 179°

11
CSCC#CBr
C -22.9 -73.2 157.7
S -70.3 -154.6 4.5
C -83.2 -8.3 -101.9
C 42.4 64.5 -114.5
C 147.1 123.9 -120.2
Br 303.0 211.5 -131.1
H -10.2 -151.4 232.1
H -100.5 -4.5 190.8
H 71.2 -20.1 145.0
H -115.5 -45.3 -199.0
H -161.1 57.4 -63.5

# Clc1ccc(/C=C\C=C/Br)cc1

Bonds of each atom but hydrogen, with their lengths:
Cl1: C2 173.0
C2: Cl1 173.0, C3 138.9, C12 138.9
C3: C2 138.9, C4 138.8, H13 108.0
C4: C3 138.8, C5 139.8, H14 108.3
C5: C4 139.8, C6 146.8, C11 139.9
C6: C5 146.8, C7 134.7, H15 108.4
C7: C6 134.7, C8 144.8, H16 108.3
C8: C7 144.8, C9 133.7, H17 108.3
C9: C8 133.7, Br10 188.3, H18 107.7
Br10: C9 188.3
C11: C5 139.9, C12 138.8, H19 108.1
C12: C2 138.9, C11 138.8, H20 108.0

Angles: Cl1–C2–C3 119°, Cl1–C2–C12 120°, C3–C2–C12 121°, C2–C3–C4 119°, C3–C4–C5 121°, C4–C5–C6 119°, C4–C5–C11 118°, C6–C5–C11 123°, C5–C6–C7 127°, C6–C7–C8 126°, C7–C8–C9 126°, C8–C9–Br10 124°, C5–C11–C12 121°, C2–C12–C11 119°

20
Clc1ccc(/C=C\C=C/Br)cc1
Cl 51.2 78.6 465.3
C 61.8 59.6 293.7
C 129.3 154.8 218.4
C 138.1 138.1 80.9
C 79.0 28.7 16.9
C 91.6 15.4 -128.8
C -2.4 -28.0 -215.0
C -139.5 -60.2 -181.4
C -229.7 -114.8 -263.6
Br -192.6 -168.2 -440.3
C 13.4 -66.5 95.7
C 4.3 -51.5 233.4
H 174.2 240.1 267.0
H 191.0 211.9 21.9
H 187.1 45.5 -170.3
H 24.4 -35.3 -319.7
H -175.3 -34.6 -82.4
H -332.0 -133.1 -235.2
H -28.2 -154.8 49.3
H -45.8 -125.6 294.0